**Computed bond strengths of COC(=O)OCCN (isolated molecules, 298.15 K, machine-learned potential, ±0.02 eV)**

| bond | radicals formed | bond dissociation enthalpy (eV) |
| --- | --- | --- |
| C-C | [CH2]OC(=O)OC + [CH2]N | 3.624 |
| C-N | [CH2]COC(=O)OC + amino radical ([NH2]) | 3.789 |
| C-O | methyl radical ([CH3]) + NCCOC([O])=O | 3.809 |
| C-H | COC(=O)OC[CH]N + hydrogen atom ([H]) | 3.873 |
| C-O | COC([O])=O + [CH2]CN | 3.946 |
| C-H | COC(=O)O[CH]CN + hydrogen atom ([H]) | 4.282 |
| C-H | [CH2]OC(=O)OCCN + hydrogen atom ([H]) | 4.327 |
| N-H | COC(=O)OCC[NH] + hydrogen atom ([H]) | 4.377 |
| C-O | methoxy radical (C[O]) + NCCO[C]=O | 4.441 |
| C-O | CO[C]=O + NCC[O] | 4.446 |